## Isomers (calculated, isolated molecules, 298.15 K)

### C6H13NO (±0.4 kcal/mol)

isomer: ΔH relative to the lowest isomer listed (kcal/mol)
- C=C(C)COCCN: 38.2
- CCCCNC(C)=O: 0.0

### C16H20N6O2 (±0.3 kcal/mol)

- c1ccc2c(c1)OCN2/C(=N\c1nnn[nH]1)OCC1CCCCC1: 0.4
- c1ccc2c(c1)OCN2/C(=N/c1nnn[nH]1)OCC1CCCCC1: 0.0

### C10H19BFN3O4 (±0.3 kcal/mol)

- CN1[C@@H](F)C[C@@H]([C@](C)(B(O)O)[C@H]2CCO2)N1/C=N\O: 8.2
- CN1[C@@H](F)C[C@H]([C@@](C)(B(O)O)[C@H]2CCO2)N1/C=N\O: 7.0
- CN1[C@@H](F)C[C@H]([C@@](C)(B(O)O)[C@@H]2CCO2)N1/C=N\O: 6.9
- CN1[C@@H](F)C[C@H]([C@@](C)(B(O)O)[C@H]2CCO2)N1/C=N/O: 0.0

### C15H12N2 (±0.7 kcal/mol)

- C=Cc1nc2ccc(-c3ccccc3)cc2[nH]1: 15.6
- C=Cc1ccc2nc(-c3ccccc3)[nH]c2c1: 15.3
- Nc1ccc2ccc(-c3ccccc3)cc2n1: 0.0

### C4H10O3S (±0.4 kcal/mol)

- COC(S)(CO)OC: 19.6
- CO[C@@](C)(O)[S@@](C)=O: 17.4
- C[S@@](=O)CC(C)(O)O: 3.3
- CCCOS(C)(=O)=O: 0.0

### C10H19NO (±0.5 kcal/mol)

- C=CCC/C(=N\CC(C)C)OC: 27.8
- C/N=C(\CCC(C)=O)C(C)(C)C: 11.9
- CC(=O)NCCCCCC1CC1: 11.7
- CC(=O)NC/C=C/CC(C)(C)C: 0.0

### C5H9NO2S (±0.19 kcal/mol)

- CSCC(=O)/C=C(\N)O: 5.3
- CSCC(=O)/C=C(/N)O: 0.0

### C16H28N2S (±0.3 kcal/mol)

- CN[C@@H]1[C@H](C)[C@@H](C#CC2CCCCCC2)CN[C@@H]1S: 3.9
- CN[C@@H]1[C@H](C)[C@@H](C#CC2CCCCCC2)CN[C@H]1S: 0.4
- CN[C@@H]1[C@@H](C)[C@H](C#CC2CCCCCC2)CN[C@H]1S: 0.1
- CN[C@@H]1[C@@H](C)[C@@H](C#CC2CCCCCC2)CN[C@H]1S: 0.0